Enthalpies of homolysis (calculated, isolated molecules, 298.15 K, ±0.019 eV)

**C=CC1CC(F)C(=O)O1**

{"bond": "C-H", "radicals_formed": "[CH]=CC1CC(F)C(=O)O1 + [H]", "enthalpy_of_homolysis_ev": 4.850}
{"bond": "C-H", "radicals_formed": "C=[C]C1CC(F)C(=O)O1 + [H]", "enthalpy_of_homolysis_ev": 4.763}
{"bond": "C-F", "radicals_formed": "C=CC1C[CH]C(=O)O1 + [F]", "enthalpy_of_homolysis_ev": 4.495}
{"bond": "C-H", "radicals_formed": "C=CC1[CH]C(F)C(=O)O1 + [H]", "enthalpy_of_homolysis_ev": 4.362}
{"bond": "C-C", "radicals_formed": "[CH]=C + O=C1O[CH]CC1F", "enthalpy_of_homolysis_ev": 4.330}
{"bond": "C-H", "radicals_formed": "C=CC1C[C](F)C(=O)O1 + [H]", "enthalpy_of_homolysis_ev": 4.061}
{"bond": "C-H", "radicals_formed": "C=C[C]1CC(F)C(=O)O1 + [H]", "enthalpy_of_homolysis_ev": 3.583}

**O=P(O)(O)OCS**

{"bond": "O-P", "radicals_formed": "O=[P](O)OCS + [OH]", "enthalpy_of_homolysis_ev": 5.352}
{"bond": "O-H", "radicals_formed": "[O]P(=O)(O)OCS + [H]", "enthalpy_of_homolysis_ev": 5.019}
{"bond": "O-P", "radicals_formed": "O=[P](O)O + [O]CS", "enthalpy_of_homolysis_ev": 4.838}
{"bond": "C-H", "radicals_formed": "O=P(O)(O)O[CH]S + [H]", "enthalpy_of_homolysis_ev": 4.183}
{"bond": "S-H", "radicals_formed": "O=P(O)(O)OC[S] + [H]", "enthalpy_of_homolysis_ev": 3.774}
{"bond": "C-O", "radicals_formed": "[O]P(=O)(O)O + [CH2]S", "enthalpy_of_homolysis_ev": 3.747}
{"bond": "C-S", "radicals_formed": "[CH2]OP(=O)(O)O + [SH]", "enthalpy_of_homolysis_ev": 3.248}

**CCCCCF**

{"bond": "C-F", "radicals_formed": "[CH2]CCCC + [F]", "enthalpy_of_homolysis_ev": 4.909}
{"bond": "C-H", "radicals_formed": "[CH2]CCCCF + [H]", "enthalpy_of_homolysis_ev": 4.399}
{"bond": "C-H", "radicals_formed": "CCC[CH]CF + [H]", "enthalpy_of_homolysis_ev": 4.329}
{"bond": "C-H", "radicals_formed": "CCCC[CH]F + [H]", "enthalpy_of_homolysis_ev": 4.318}
{"bond": "C-H", "radicals_formed": "CC[CH]CCF + [H]", "enthalpy_of_homolysis_ev": 4.301}
{"bond": "C-H", "radicals_formed": "C[CH]CCCF + [H]", "enthalpy_of_homolysis_ev": 4.281}
{"bond": "C-C", "radicals_formed": "[CH2]CCC + [CH2]F", "enthalpy_of_homolysis_ev": 3.984}
{"bond": "C-C", "radicals_formed": "[CH2]CC + [CH2]CF", "enthalpy_of_homolysis_ev": 3.905}
{"bond": "C-C", "radicals_formed": "[CH3] + [CH2]CCCF", "enthalpy_of_homolysis_ev": 3.879}
{"bond": "C-C", "radicals_formed": "[CH2]C + [CH2]CCF", "enthalpy_of_homolysis_ev": 3.846}